Conformers (computed, isolated molecules, atoms numbered as in the SMILES, hydrogens last, from a machine-learned potential, ±0.1 kcal/mol):

CNS(=O)(=O)c1c(CC(=O)OC)cn(C)c1NO

conformer: shape | ΔE (kcal/mol)
- 1: C1-N2-S3-O4 49°; N2-S3-C6-C7 -86°; C6-C7-C8-C9 70°; C7-C8-C9-O10 -10°; C8-C9-O11-C12 177°; hydrogen bond N2-H···O10 2.01 Å; hydrogen bond N17-H···O4 2.08 Å | 0.00
- 2: C1-N2-S3-O4 -51°; N2-S3-C6-C7 90°; C6-C7-C8-C9 -66°; C7-C8-C9-O10 8°; C8-C9-O11-C12 -177°; hydrogen bond N2-H···O10 2.02 Å; hydrogen bond O18-H···O4 2.12 Å | 0.68
- 3: C1-N2-S3-O4 -50°; N2-S3-C6-C7 84°; C6-C7-C8-C9 -72°; C7-C8-C9-O10 11°; C8-C9-O11-C12 -177°; hydrogen bond N2-H···O10 1.99 Å; hydrogen bond N17-H···O4 2.07 Å | 1.37
- 4: C1-N2-S3-O4 -52°; N2-S3-C6-C7 75°; C6-C7-C8-C9 -89°; C7-C8-C9-O10 76°; C8-C9-O11-C12 177°; hydrogen bond N2-H···O10 2.01 Å; hydrogen bond N17-H···O4 2.02 Å | 1.77
- 5: C1-N2-S3-O4 174°; N2-S3-C6-C7 81°; C6-C7-C8-C9 67°; C7-C8-C9-O10 -162°; C8-C9-O11-C12 -176°; hydrogen bond N17-H···O5 2.05 Å | 5.34

C=C(/C=C/C1CC1)c1ccc(Cl)cc1

- 1: C1-C2-C3-C4 -179°; C3-C4-C5-C6 146°; C1-C2-C8-C9 88° | 0.00
- 2: C1-C2-C3-C4 40°; C3-C4-C5-C6 147°; C1-C2-C8-C9 32° | 0.86
- 3: C1-C2-C3-C4 -180°; C3-C4-C5-C6 89°; C1-C2-C8-C9 89° | 1.51
- 4: C1-C2-C3-C4 -180°; C3-C4-C5-C6 -35°; C1-C2-C8-C9 -91° | 1.84

COc1ccc(C[P@@H]C(=O)O)cc1

- 1: C1-O2-C3-C4 179°; C5-C6-C7-P8 -82°; C6-C7-P8-C9 -64°; C7-P8-C9-O10 -40°; P8-C9-O11-H22 175° | 0.00
- 2: C1-O2-C3-C4 1°; C5-C6-C7-P8 -84°; C6-C7-P8-C9 -64°; C7-P8-C9-O10 -41°; P8-C9-O11-H22 175° | 0.14
- 3: C1-O2-C3-C4 -1°; C5-C6-C7-P8 94°; C6-C7-P8-C9 -166°; C7-P8-C9-O10 -33°; P8-C9-O11-H22 176° | 1.03
- 4: C1-O2-C3-C4 1°; C5-C6-C7-P8 -91°; C6-C7-P8-C9 -168°; C7-P8-C9-O10 -33°; P8-C9-O11-H22 175° | 1.04
- 5: C1-O2-C3-C4 0°; C5-C6-C7-P8 102°; C6-C7-P8-C9 -56°; C7-P8-C9-O10 137°; P8-C9-O11-H22 -175° | 1.29

CC(=O)O/C=N/Cc1ccc(C#N)cc1

- 1: C1-C2-O4-C5 -179°; C2-O4-C5-N6 -178°; C5-N6-C7-C8 125°; N6-C7-C8-C9 27° | 0.00
- 2: C1-C2-O4-C5 -180°; C2-O4-C5-N6 179°; C5-N6-C7-C8 124°; N6-C7-C8-C9 34° | 0.02
- 3: C1-C2-O4-C5 178°; C2-O4-C5-N6 179°; C5-N6-C7-C8 125°; N6-C7-C8-C9 -178° | 0.02
- 4: C1-C2-O4-C5 180°; C2-O4-C5-N6 -180°; C5-N6-C7-C8 -116°; N6-C7-C8-C9 -95° | 0.62

O=C(N[C@@]12CCCOCC[C@@]1(S)CCSC2)[C@]12CCS[C@@H]1NCO2

- 1: O1-C2-N3-C4 -1°; C2-N3-C4-C5 53°; C10-C11-S12-H36 140°; O1-C2-C17-C18 -38°; N3 on C4 axial; C5 on C4 equatorial; C10 on C11 equatorial; S12 on C11 axial; hydrogen bond N3-H···N22 1.97 Å | 0.00
- 2: O1-C2-N3-C4 -3°; C2-N3-C4-C5 50°; C10-C11-S12-H36 -52°; O1-C2-C17-C18 137°; N3 on C4 axial; C5 on C4 equatorial; C10 on C11 equatorial; S12 on C11 axial; hydrogen bond N22-H···O1 2.06 Å | 0.02
- 3: O1-C2-N3-C4 -11°; C2-N3-C4-C5 65°; C10-C11-S12-H36 139°; O1-C2-C17-C18 40°; N3 on C4 axial; C5 on C4 equatorial; C10 on C11 equatorial; S12 on C11 axial; hydrogen bond N3-H···O24 1.99 Å | 1.06
- 4: O1-C2-N3-C4 -10°; C2-N3-C4-C5 63°; C10-C11-S12-H36 140°; O1-C2-C17-C18 33°; N3 on C4 axial; C5 on C4 equatorial; C10 on C11 equatorial; S12 on C11 axial; hydrogen bond N3-H···O24 2.01 Å | 1.07
- 5: O1-C2-N3-C4 -7°; C2-N3-C4-C5 57°; C10-C11-S12-H36 -56°; O1-C2-C17-C18 114°; N3 on C4 axial; C5 on C4 equatorial; C10 on C11 equatorial; S12 on C11 axial; hydrogen bond N22-H···O1 2.23 Å | 2.10

O=C(N[C@@]12CCCOCC[C@]1(S)CCSC2)[C@]12CCS[C@@H]1NCO2

- 1: O1-C2-N3-C4 -1°; C2-N3-C4-C5 59°; C10-C11-S12-H36 161°; O1-C2-C17-C18 -40°; N3 on C4 axial; C5 on C4 equatorial; C10 on C11 axial; S12 on C11 equatorial; hydrogen bond N3-H···N22 1.98 Å | 0.00
- 2: O1-C2-N3-C4 6°; C2-N3-C4-C5 65°; C10-C11-S12-H36 -139°; O1-C2-C17-C18 -39°; N3 on C4 axial; C5 on C4 equatorial; C10 on C11 axial; S12 on C11 equatorial; hydrogen bond N3-H···N22 2.04 Å | 3.71
- 3: O1-C2-N3-C4 2°; C2-N3-C4-C5 64°; C10-C11-S12-H36 47°; O1-C2-C17-C18 54°; N3 on C4 equatorial; C5 on C4 axial; C10 on C11 equatorial; S12 on C11 axial; hydrogen bond N3-H···O24 1.99 Å | 3.84
- 4: O1-C2-N3-C4 4°; C2-N3-C4-C5 57°; C10-C11-S12-H36 -143°; O1-C2-C17-C18 -47°; hydrogen bond N3-H···N22 2.20 Å | 5.68
- 5: O1-C2-N3-C4 -5°; C2-N3-C4-C5 -39°; C10-C11-S12-H36 -50°; O1-C2-C17-C18 -116°; N3 on C4 axial; C5 on C4 equatorial; C10 on C11 axial; S12 on C11 equatorial | 7.89